Calculated conformers (isolated molecules, atoms numbered as in the SMILES, hydrogens last, ±0.004 eV):

O=C(O)c1nonc1C(=O)Oc1nnsn1:

conformer: shape | relative energy (eV)
- 1: O1-C2-O3-H17 3°; O1-C2-C4-N5 50°; N7-C8-C9-O10 -158°; C8-C9-O11-C12 -180°; C9-O11-C12-N13 -89° | 0.000
- 2: O1-C2-O3-H17 3°; O1-C2-C4-N5 62°; N7-C8-C9-O10 -168°; C8-C9-O11-C12 180°; C9-O11-C12-N13 -87° | 0.001
- 3: O1-C2-O3-H17 -1°; O1-C2-C4-N5 157°; N7-C8-C9-O10 -44°; C8-C9-O11-C12 174°; C9-O11-C12-N13 -68° | 0.004
- 4: O1-C2-O3-H17 -178°; O1-C2-C4-N5 170°; N7-C8-C9-O10 -45°; C8-C9-O11-C12 171°; C9-O11-C12-N13 -62°; hydrogen bond O3-H···N5 2.19 Å | 0.072
- 5: O1-C2-O3-H17 1°; O1-C2-C4-N5 -159°; N7-C8-C9-O10 -128°; C8-C9-O11-C12 26°; C9-O11-C12-N13 39° | 0.073

OCCC[C@H](Cl)Cc1ccccc1:

- 1: H14-O1-C2-C3 -178°; O1-C2-C3-C4 -60°; C2-C3-C4-C5 -174°; C3-C4-C5-Cl6 -62°; C4-C5-C7-C8 -65° | 0.000
- 2: H14-O1-C2-C3 -68°; O1-C2-C3-C4 66°; C2-C3-C4-C5 -178°; C3-C4-C5-Cl6 -63°; C4-C5-C7-C8 -63° | 0.006
- 3: H14-O1-C2-C3 49°; O1-C2-C3-C4 66°; C2-C3-C4-C5 -63°; C3-C4-C5-Cl6 -57°; C4-C5-C7-C8 -174° | 0.008
- 4: H14-O1-C2-C3 67°; O1-C2-C3-C4 -68°; C2-C3-C4-C5 176°; C3-C4-C5-Cl6 61°; C4-C5-C7-C8 -62° | 0.010
- 5: H14-O1-C2-C3 178°; O1-C2-C3-C4 66°; C2-C3-C4-C5 -79°; C3-C4-C5-Cl6 -66°; C4-C5-C7-C8 -65° | 0.014

C[C@H](Cl)c1c(C(N)=O)cnc2c1ncn2P(C)C:

- 1: C1-C2-C4-C5 -139°; C4-C5-C6-N7 -44°; C5-C6-N7-H23 -8°; C14-N15-P16-C17 -129° | 0.000
- 2: C1-C2-C4-C5 45°; C4-C5-C6-N7 51°; C5-C6-N7-H23 -8°; C14-N15-P16-C17 129° | 0.024
- 3: C1-C2-C4-C5 -127°; C4-C5-C6-N7 -139°; C5-C6-N7-H23 20°; C14-N15-P16-C17 -130° | 0.031
- 4: C1-C2-C4-C5 -127°; C4-C5-C6-N7 143°; C5-C6-N7-H23 -175°; C14-N15-P16-C17 -131° | 0.093

CP(C)O[C@]1(C(=O)c2nc3cnccc3s2)CCSC1:

- 1: C1-P2-O4-C5 133°; P2-O4-C5-C6 -69°; O4-C5-C6-O7 3°; C5-C6-C8-N9 -1° | 0.000
- 2: C1-P2-O4-C5 131°; P2-O4-C5-C6 62°; O4-C5-C6-O7 0°; C5-C6-C8-N9 -5° | 0.043
- 3: C1-P2-O4-C5 -115°; P2-O4-C5-C6 -55°; O4-C5-C6-O7 140°; C5-C6-C8-N9 -15° | 0.045
- 4: C1-P2-O4-C5 115°; P2-O4-C5-C6 47°; O4-C5-C6-O7 -136°; C5-C6-C8-N9 11° | 0.050

CN(c1cc[nH]c1)[C@H]1C[C@]23CCCCN[C@H]2OCNC[C@H]3CCN1:

- 1: C1-N2-C3-C4 -177°; C1-N2-C8-C9 -56° | 0.000
- 2: C1-N2-C3-C4 21°; C1-N2-C8-C9 -60° | 0.093
- 3: C1-N2-C3-C4 2°; C1-N2-C8-C9 85° | 0.101
- 4: C1-N2-C3-C4 -180°; C1-N2-C8-C9 -56° | 0.115
- 5: C1-N2-C3-C4 177°; C1-N2-C8-C9 -62° | 0.204

CN(c1cc[nH]c1)[C@H]1C[C@@]23CCCCN[C@H]2OCNC[C@H]3CCN1:

- 1: C1-N2-C3-C4 175°; C1-N2-C8-C9 -70° | 0.000
- 2: C1-N2-C3-C4 40°; C1-N2-C8-C9 160° | 0.043
- 3: C1-N2-C3-C4 4°; C1-N2-C8-C9 -69° | 0.062
- 4: C1-N2-C3-C4 -32°; C1-N2-C8-C9 -57° | 0.196